Calculated electron affinities of radicals (gas phase, 298.15 K, ±0.5 kcal/mol)

{"radical": "[CH2]S(=O)C(C)O[N+](=O)[O-]", "anion": "[CH2-]S(=O)C(C)O[N+](=O)[O-]", "electron_affinity_kcal_per_mol": 52.2}